Enthalpies of isomers (calculated, gas phase, 298.15 K)

**C7H8O3 (±0.5 kcal/mol)**

{"isomer": "CC#CCC(=O)C(=O)OC", "relative_enthalpy_kcal_per_mol": 21.1}
{"isomer": "CC(=O)CC(=O)/C=C/C=O", "relative_enthalpy_kcal_per_mol": 0.0}

**C14H22N2O (±0.7 kcal/mol)**

{"isomer": "CC(C)(C)[C@@H](N)C(=O)NCCc1ccccc1", "relative_enthalpy_kcal_per_mol": 3.4}
{"isomer": "Cc1ccc([C@@H](N)C(=O)NCC(C)(C)C)cc1", "relative_enthalpy_kcal_per_mol": 0.2}
{"isomer": "CC(C)(C)CNC(=O)[C@@H](N)Cc1ccccc1", "relative_enthalpy_kcal_per_mol": 0.0}

**C10H12N4 (±0.2 kcal/mol)**

{"isomer": "CN[C@@H]1C[C@H](C#N)Nc2cnccc21", "relative_enthalpy_kcal_per_mol": 0.9}
{"isomer": "CN[C@@H]1C[C@@H](C#N)Nc2cnccc21", "relative_enthalpy_kcal_per_mol": 0.0}

**C5H10N2OS (±0.19 kcal/mol)**

{"isomer": "CC(=O)NC/N=C/CS", "relative_enthalpy_kcal_per_mol": 0.0}
{"isomer": "CC(=O)NC/N=C\\CS", "relative_enthalpy_kcal_per_mol": 1.8}